**Bond dissociation enthalpies (calculated, gas phase, 298.15 K, ±0.6 kcal/mol)**

O=CC(Cc1ccco1)c1ccco1:

| bond | radicals formed | bond dissociation enthalpy (kcal/mol) |
| --- | --- | --- |
| C-H | O=CC(Cc1ccco1)c1[c]cco1 + hydrogen atom ([H]) | 120.2 |
| C-H | O=CC(Cc1[c]cco1)c1ccco1 + hydrogen atom ([H]) | 120.2 |
| C-H | O=CC(Cc1ccco1)c1c[c]co1 + hydrogen atom ([H]) | 120.0 |
| C-H | O=CC(Cc1ccco1)c1cc[c]o1 + hydrogen atom ([H]) | 120.0 |
| C-H | O=CC(Cc1c[c]co1)c1ccco1 + hydrogen atom ([H]) | 119.8 |
| C-H | O=CC(Cc1cc[c]o1)c1ccco1 + hydrogen atom ([H]) | 119.8 |
| C-C | [CH2]C(C=O)c1ccco1 + [c]1ccco1 | 113.6 |
| C-C | O=C[CH]Cc1ccco1 + [c]1ccco1 | 102.8 |
| C-H | O=[C]C(Cc1ccco1)c1ccco1 + hydrogen atom ([H]) | 90.3 |
| C-H | O=CC([CH]c1ccco1)c1ccco1 + hydrogen atom ([H]) | 86.7 |
| C-H | O=C[C](Cc1ccco1)c1ccco1 + hydrogen atom ([H]) | 77.1 |
| C-C | formyl radical ([CH]=O) + [CH](Cc1ccco1)c1ccco1 | 68.7 |
| C-C | O=C[CH]c1ccco1 + [CH2]c1ccco1 | 52.7 |

O=CC(Cc1cccs1)c1ccc([N+](=O)[O-])cc1:

| bond | radicals formed | bond dissociation enthalpy (kcal/mol) |
| --- | --- | --- |
| C-H | O=CC(Cc1cc[c]s1)c1ccc([N+](=O)[O-])cc1 + hydrogen atom ([H]) | 117.8 |
| C-H | O=CC(Cc1cccs1)c1c[c]c([N+](=O)[O-])cc1 + hydrogen atom ([H]) | 115.6 |
| C-H | O=CC(Cc1c[c]cs1)c1ccc([N+](=O)[O-])cc1 + hydrogen atom ([H]) | 115.6 |
| C-H | O=CC(Cc1[c]ccs1)c1ccc([N+](=O)[O-])cc1 + hydrogen atom ([H]) | 115.5 |
| C-H | O=CC(Cc1cccs1)c1[c]cc([N+](=O)[O-])cc1 + hydrogen atom ([H]) | 113.5 |
| C-C | [CH2]C(C=O)c1ccc([N+](=O)[O-])cc1 + [c]1cccs1 | 109.6 |
| C-C | O=C[CH]Cc1cccs1 + O=[N+]([O-])c1cc[c]cc1 | 94.6 |
| C-H | O=[C]C(Cc1cccs1)c1ccc([N+](=O)[O-])cc1 + hydrogen atom ([H]) | 90.1 |
| C-H | O=CC([CH]c1cccs1)c1ccc([N+](=O)[O-])cc1 + hydrogen atom ([H]) | 87.6 |
| C-H | O=C[C](Cc1cccs1)c1ccc([N+](=O)[O-])cc1 + hydrogen atom ([H]) | 83.6 |
| C-N | O=CC(Cc1cccs1)c1cc[c]cc1 + O=[N+][O-] | 73.5 |
| C-C | formyl radical ([CH]=O) + O=[N+]([O-])c1ccc([CH]Cc2cccs2)cc1 | 70.8 |
| C-C | O=C[CH]c1ccc([N+](=O)[O-])cc1 + [CH2]c1cccs1 | 58.9 |

O=CC(Cc1ccncc1)C(F)(F)F:

| bond | radicals formed | bond dissociation enthalpy (kcal/mol) |
| --- | --- | --- |
| C-F | O=CC(Cc1ccncc1)[C](F)F + fluorine atom ([F]) | 126.5 |
| C-H | O=CC(Cc1[c]cncc1)C(F)(F)F + hydrogen atom ([H]) | 112.8 |
| C-H | O=CC(Cc1c[c]ncc1)C(F)(F)F + hydrogen atom ([H]) | 107.4 |
| C-C | [CH2]C(C=O)C(F)(F)F + [c]1ccncc1 | 102.6 |
| C-H | O=C[C](Cc1ccncc1)C(F)(F)F + hydrogen atom ([H]) | 92.0 |
| C-H | O=[C]C(Cc1ccncc1)C(F)(F)F + hydrogen atom ([H]) | 90.9 |
| C-H | O=CC([CH]c1ccncc1)C(F)(F)F + hydrogen atom ([H]) | 89.3 |
| C-C | O=C[CH]Cc1ccncc1 + F[C](F)F | 87.0 |
| C-C | formyl radical ([CH]=O) + FC(F)(F)[CH]Cc1ccncc1 | 81.4 |
| C-C | O=C[CH]C(F)(F)F + [CH2]c1ccncc1 | 73.9 |

O=CC(Cl)CCCl:

| bond | radicals formed | bond dissociation enthalpy (kcal/mol) |
| --- | --- | --- |
| C-H | O=CC(Cl)[CH]CCl + hydrogen atom ([H]) | 99.5 |
| C-H | O=CC(Cl)C[CH]Cl + hydrogen atom ([H]) | 98.1 |
| C-H | O=[C]C(Cl)CCCl + hydrogen atom ([H]) | 91.8 |
| C-C | [CH2]C(Cl)C=O + [CH2]Cl | 89.2 |
| C-H | O=C[C](Cl)CCCl + hydrogen atom ([H]) | 86.8 |
| C-Cl | [CH2]CC(Cl)C=O + chlorine atom ([Cl]) | 85.4 |
| C-C | formyl radical ([CH]=O) + Cl[CH]CCCl | 80.0 |
| C-C | O=C[CH]Cl + [CH2]CCl | 79.7 |
| C-Cl | O=C[CH]CCCl + chlorine atom ([Cl]) | 74.3 |